**Reaction energies, computed (isolated molecules, 298.15 K, machine-learned potential, ±0.7 kcal/mol)**

reaction                                                 reaction enthalpy (kcal/mol)  Gibbs energy of reaction (kcal/mol)
CCC#N + O=COCC(F)(F)F → N#CCC(=O)OCC(F)(F)F + C          -4.0                          -2.1
NC(=O)CC(=O)OCC(F)(F)F → N#CCC(=O)OCC(F)(F)F + O         22.1                          10.2
COC1CCC(Cl)CC1CCl → COC1CCC=CC1CCl + Cl                  16.6                          5.4
COC1CCC(O)CC1CCl → COC1CCC=CC1CCl + O                    10.7                          -0.7
C=CCC(=O)C(Br)C(Br)NC(C)=O → C=CCC(=O)C=CNC(C)=O + BrBr  17.7                          6.4
C=CCC(=O)C=CNC(=O)CCl + Cl → C=CCC(=O)C=CNC(C)=O + ClCl  24.9                          23.8